Enthalpies of homolysis, calculated (gas phase, 298.15 K, machine-learned potential, ±1.8 kJ/mol):

ONc1nn[nH]n1:

{"bond": "N-O", "radicals_formed": "[OH] + [NH]c1nn[nH]n1", "enthalpy_of_homolysis_kj_per_mol": 221}
{"bond": "C-N", "radicals_formed": "[NH]O + [c]1nn[nH]n1", "enthalpy_of_homolysis_kj_per_mol": 389}
{"bond": "O-H", "radicals_formed": "[O]Nc1nn[nH]n1 + [H]", "enthalpy_of_homolysis_kj_per_mol": 322}
{"bond": "N-H", "radicals_formed": "O[N]c1nn[nH]n1 + [H]", "enthalpy_of_homolysis_kj_per_mol": 335}
{"bond": "N-H", "radicals_formed": "ONC1=N[N]N=N1 + [H]", "enthalpy_of_homolysis_kj_per_mol": 400}

ONc1nncnc1O:

{"bond": "N-O", "radicals_formed": "[OH] + [NH]c1nncnc1O", "enthalpy_of_homolysis_kj_per_mol": 214}
{"bond": "C-N", "radicals_formed": "[NH]O + Oc1[c]nncn1", "enthalpy_of_homolysis_kj_per_mol": 354}
{"bond": "C-O", "radicals_formed": "ONc1[c]ncnn1 + [OH]", "enthalpy_of_homolysis_kj_per_mol": 476}
{"bond": "O-H", "radicals_formed": "[O]Nc1nncnc1O + [H]", "enthalpy_of_homolysis_kj_per_mol": 304}
{"bond": "N-H", "radicals_formed": "O[N]c1nncnc1O + [H]", "enthalpy_of_homolysis_kj_per_mol": 323}
{"bond": "C-H", "radicals_formed": "ONc1nn[c]nc1O + [H]", "enthalpy_of_homolysis_kj_per_mol": 468}
{"bond": "O-H", "radicals_formed": "[O]c1ncnnc1NO + [H]", "enthalpy_of_homolysis_kj_per_mol": 365}

ONc1nncs1:

{"bond": "N-O", "radicals_formed": "[OH] + [NH]c1nncs1", "enthalpy_of_homolysis_kj_per_mol": 206}
{"bond": "C-N", "radicals_formed": "[NH]O + [c]1nncs1", "enthalpy_of_homolysis_kj_per_mol": 362}
{"bond": "O-H", "radicals_formed": "[O]Nc1nncs1 + [H]", "enthalpy_of_homolysis_kj_per_mol": 311}
{"bond": "N-H", "radicals_formed": "O[N]c1nncs1 + [H]", "enthalpy_of_homolysis_kj_per_mol": 323}
{"bond": "C-H", "radicals_formed": "ONc1nn[c]s1 + [H]", "enthalpy_of_homolysis_kj_per_mol": 475}